## Deprotonation enthalpies, computed (isolated molecules, 298.15 K, from a machine-learned potential, ±2 kJ/mol)

### OCC(CO)c1ccccc1

ion formed: atom, deprotonation enthalpy (kJ/mol)
[O-]CC(CO)c1ccccc1: O, 1487.2

### CC#CCC(=O)Oc1ccccc1

CC#C[CH-]C(=O)Oc1ccccc1: C, 1457.3